Acidities of Cc1nccc(S)n1 (calculated, isolated molecules, 298.15 K, machine-learned potential, ±1.9 kJ/mol)

ion formed: atom, deprotonation enthalpy (kJ/mol)
- Cc1nccc([S-])n1: S, 1392